**Bond dissociation enthalpy by substituent, computed (isolated molecules, 298.15 K, ±0.02 eV)**

substituent	molecule	product	bond dissociation enthalpy (eV)
aminomethyl	NCc1cccc(C=O)c1	NCc1[c]ccc(C=O)c1 + [H]	4.885
acetamido	CC(=O)Nc1cccc(C=O)c1	CC(=O)Nc1[c]ccc(C=O)c1 + [H]	4.913
methoxy	COc1cccc(C=O)c1	COc1[c]ccc(C=O)c1 + [H]	4.926
cyano	N#Cc1cccc(C=O)c1	N#Cc1[c]ccc(C=O)c1 + [H]	4.976
nitro	O=Cc1cccc([N+](=O)[O-])c1	O=Cc1cc[c]c([N+](=O)[O-])c1 + [H]	5.022

substituent	molecule	product	bond dissociation enthalpy (eV)
acetyl	COC(=O)c1nc2ccc(C(C)=O)cc2[nH]1	COC(=O)c1nc2ccc(C(C)=O)[c]c2[nH]1 + [H]	4.910
aminomethyl	COC(=O)c1nc2ccc(CN)cc2[nH]1	COC(=O)c1nc2ccc(CN)[c]c2[nH]1 + [H]	4.930
mercapto	COC(=O)c1nc2ccc(S)cc2[nH]1	COC(=O)c1nc2ccc(S)[c]c2[nH]1 + [H]	4.942
hydroxy	COC(=O)c1nc2ccc(O)cc2[nH]1	COC(=O)c1nc2ccc(O)[c]c2[nH]1 + [H]	4.979
trifluoromethyl	COC(=O)c1nc2ccc(C(F)(F)F)cc2[nH]1	COC(=O)c1nc2ccc(C(F)(F)F)[c]c2[nH]1 + [H]	5.001

substituent	molecule	product	bond dissociation enthalpy (eV)
2-furyl	CSCOC(=O)OCc1ccco1	CSCOC([O])=O + [CH2]c1ccco1	3.146
2-thienyl	CSCOC(=O)OCc1cccs1	CSCOC([O])=O + [CH2]c1cccs1	3.238
dimethylphosphino	CSCOC(=O)OCP(C)C	CSCOC([O])=O + [CH2]P(C)C	3.567
H	COC(=O)OCSC	[CH3] + CSCOC([O])=O	3.789
phenoxy	CSCOC(=O)OCOc1ccccc1	CSCOC([O])=O + [CH2]Oc1ccccc1	3.897